Calculated geometry (gas phase, Å, at the energy minimum):

O=[N+]([O-])[C@]12CCC[C@@H]1[C@@H](NS(=O)(=O)C1NCCN1)CCS2, C11H20N4O4S2:

Rotational constants (GHz): 0.495, 0.181, 0.167

41
C11H20N4O4S2
H -4.206 0.074 0.928
H 0.891 1.971 2.078
C -3.674 0.102 -1.186
N 0.381 -1.484 0.749
C 2.655 1.987 1.021
C -2.047 0.335 0.665
C 0.195 -1.907 -1.675
H 4.409 2.124 2.338
C -3.520 0.605 0.271
C 1.822 0.216 2.296
H -1.945 -0.092 1.659
C 3.806 1.369 1.839
H 2.574 3.061 1.168
S -2.058 -1.088 -3.125
H 4.446 0.771 1.190
N -1.675 1.338 -1.981
H 1.268 -2.097 -1.720
C -2.241 -0.063 -1.670
H -4.134 -0.885 -1.213
C -0.069 -0.925 -0.531
C -1.554 -0.623 -0.418
H 0.493 -0.008 -0.681
H -3.755 1.665 0.337
O -2.445 2.281 -2.026
H 0.085 -2.429 0.956
H 1.088 -0.040 3.059
H 2.791 1.790 -0.038
O -0.470 1.420 -2.174
N 3.109 0.553 2.845
H 3.636 -0.256 3.149
O 2.762 -0.930 0.125
H 0.263 -0.524 -3.340
H -1.453 1.251 0.641
N 1.412 1.336 1.492
C -0.275 -1.419 -3.038
H -4.250 0.771 -1.817
H -2.061 -1.585 -0.272
H -0.304 -2.853 -1.440
S 1.922 -1.257 1.240
H -0.112 -2.189 -3.791
O 2.242 -2.367 2.090

O=[N+]([O-])[C@]12CCC[C@@H]1c1ccc(/C=N\O)cc1CN2, C13H15N3O3:

Rotational constants (GHz): 0.856, 0.235, 0.211

34
C13H15N3O3
H 2.081 1.291 2.489
H -0.092 -1.193 -2.227
N -5.291 0.264 -0.925
H -5.433 -0.104 -2.733
H -4.973 0.653 0.966
O 1.864 -2.589 -1.054
H 3.774 0.745 -0.438
H 4.022 -1.006 -0.451
H 2.095 -0.492 -2.405
O -4.676 0.006 -2.154
H -3.103 0.966 2.187
C -2.996 0.459 0.101
H 4.207 0.420 1.904
C -2.128 0.184 -0.961
C -0.214 0.528 0.473
C 1.276 0.597 0.597
H 1.579 1.586 0.239
H -0.662 1.026 2.510
C -2.444 0.760 1.353
C -1.073 0.796 1.536
H 3.524 -1.193 1.896
C 1.950 -0.315 -0.410
H 1.469 -0.360 2.541
C 1.998 0.363 1.927
H -0.154 0.463 -2.821
C 3.418 -0.203 -0.034
H -2.530 -0.064 -1.929
N 1.578 -1.818 -0.149
O 1.058 -2.143 0.904
C -4.460 0.454 0.032
C -0.747 0.218 -0.782
C 3.393 -0.183 1.510
N 1.565 0.036 -1.724
C 0.126 -0.151 -1.965

O=[N+]([O-])[C@]12CCCC[C@]1(/C=N/O)CCC2, C10H16N2O3:

Rotational constants (GHz): 0.923, 0.562, 0.463

31
C10H16N2O3
H 1.760 -2.320 -0.603
H -0.667 -0.946 -1.867
C 0.279 0.588 0.271
C -1.802 -0.503 0.746
H 3.129 -0.474 -1.394
H -2.316 -1.401 1.077
H -0.105 1.173 -1.881
H -0.652 -2.503 -1.055
H 1.776 0.281 -2.188
N -1.135 2.367 -0.602
O -0.304 -2.885 1.320
C -1.572 0.535 1.869
C -0.172 1.160 1.622
H 2.183 1.516 -0.139
H 0.529 0.861 2.395
H -1.601 0.049 2.843
H 2.287 0.045 0.815
C 1.325 -1.648 -1.348
C -0.180 -1.523 -1.080
N 0.189 -1.767 1.307
H -0.214 2.245 1.591
C 2.056 -0.302 -1.309
C -0.395 -0.808 0.242
C -0.348 1.398 -0.847
H -2.113 3.683 -1.490
O -1.550 2.970 -1.800
C 1.783 0.506 -0.031
O 1.068 -1.401 2.069
H 1.483 -2.122 -2.316
H -2.351 1.293 1.856
H -2.370 -0.069 -0.075

O=[N+]([O-])[C@]12CCCC[C@]1(/C=N\O)CCC2, C10H16N2O3:

Rotational constants (GHz): 0.946, 0.593, 0.483

31
C10H16N2O3
N -0.654 0.596 -1.987
H 3.103 1.083 -0.773
N 1.321 -0.431 2.536
H 1.599 -0.450 -2.537
H 1.943 1.825 -1.856
H -1.083 1.056 2.020
O -0.874 0.076 -3.070
C 2.047 1.119 -1.033
H 0.601 2.459 -0.078
C 0.094 -0.293 -0.966
O -0.949 1.747 -1.711
H 2.089 -1.067 -0.965
C -2.077 -1.331 -0.317
H -3.005 -0.436 1.410
C 0.942 -0.596 1.328
C -1.998 -0.648 1.050
C 1.169 1.567 0.167
C -1.185 0.651 1.017
H -1.548 -1.337 1.770
H -0.773 -2.015 -1.919
H 1.761 1.777 1.052
C 0.205 0.382 0.422
H 1.227 -1.576 0.966
H -1.693 1.395 0.407
C -0.693 -1.593 -0.920
H -2.652 -0.704 -1.004
C 1.536 -0.272 -1.466
H 1.334 0.777 3.944
O 0.980 0.827 3.053
H -2.618 -2.274 -0.233
H -0.150 -2.311 -0.307

O=[N+]([O-])[C@]12CCCC[C@@]1(/C=N/O)CCC2, C10H16N2O3:

Rotational constants (GHz): 0.812, 0.561, 0.509

31
C10H16N2O3
H 0.850 1.885 2.322
O -2.735 -0.068 3.050
H 1.923 -0.479 0.889
C -1.461 -0.407 1.289
N -1.450 0.002 2.495
H 0.925 -0.471 2.334
C -0.061 -1.836 -0.152
C 0.871 0.536 -1.641
H 0.151 -2.544 0.653
H -2.388 -0.744 0.833
H -0.122 -0.985 -2.803
H 1.843 0.687 -1.167
C -0.194 -0.438 0.474
C 1.013 -1.925 -1.232
H -2.593 0.246 3.945
H 2.008 -1.828 -0.789
C 0.830 -0.842 -2.287
H -0.838 2.291 0.770
C 1.101 1.486 1.343
H 0.974 -2.913 -1.691
N -1.501 0.886 -1.294
O -1.790 2.007 -1.678
H 1.615 -0.909 -3.041
O -2.170 -0.116 -1.516
H 2.107 1.823 1.100
C 1.025 -0.055 1.335
H -1.021 -2.117 -0.586
C 0.086 1.970 0.292
H 0.446 2.795 -0.318
H 0.750 1.335 -2.375
C -0.192 0.730 -0.554

O=[N+]([O-])[C@]12CCCC[C@@]1(/C=N\O)CCC2, C10H16N2O3:

Rotational constants (GHz): 0.753, 0.626, 0.536

31
C10H16N2O3
H 1.803 -2.043 -1.065
C 1.853 1.313 -0.219
H -2.430 -0.309 0.875
O -1.193 2.018 2.429
C -2.020 -0.203 -1.261
H 2.292 2.210 -0.656
H -2.239 1.339 0.300
C 1.593 -1.169 -0.445
H 0.605 -0.626 2.316
H -0.125 -0.442 -2.319
N -0.375 0.973 2.890
C -0.721 -0.971 -1.578
H 2.259 1.221 0.792
N -0.412 -2.245 0.514
H -0.905 -1.971 -1.962
C -0.368 0.248 0.488
H 1.913 0.226 -2.073
H 3.311 -0.049 -1.056
C -1.876 0.322 0.181
O 0.346 -2.758 1.324
C 0.340 1.463 -0.152
H -0.053 1.599 -1.164
O -1.559 -2.619 0.319
H -1.376 2.497 3.240
H 0.056 2.344 0.420
H -2.885 -0.855 -1.344
C 0.085 -1.030 -0.280
H 2.036 -1.363 0.530
C -0.025 0.178 1.955
H -2.158 0.617 -1.963
C 2.229 0.085 -1.036